## Bonds broken and formed (calculated, gas phase, 298.15 K, bond dissociation enthalpies in kcal/mol, from a machine-learned potential, ±0.5 kcal/mol)

OOCC=CC1CC1 + [H][H] → C1CC1 + C=CCOO: ΔH -4.9 kcal/mol
  broken: C-C in OOCC=CC1CC1 111.2, H-H in [H][H] 104.1
  formed: C-H in C1CC1 108.7, C-H in C=CCOO 111.5